**Calculated isomers (gas phase, 298.15 K)**

C12H12F2N4O3S (±4 kJ/mol):

isomer	relative enthalpy (kJ/mol)
COC(=O)c1cc(S)c(C(N)(F)F)c(N(C=O)NC#N)c1C	27
COC(=O)c1nc(O[C@H]2CCCCS2)nc(C(F)(F)C#N)n1	0

C9H8ClNOS (±1 kJ/mol):

isomer	relative enthalpy (kJ/mol)
O=C1N[C@H](S)[C@H]1c1ccc(Cl)cc1	1
O=C1N[C@H](S)[C@@H]1c1ccc(Cl)cc1	0

C15H12ClN3O3 (±4 kJ/mol):

isomer	relative enthalpy (kJ/mol)
CC(=O)c1cc(C(=O)[C@H]2[C@@H](Cl)CN[C@@H]2C#N)c2ocnc2c1	0
C#CCC(=O)c1ncc(CC)c(Cl)c1OC(=O)c1ncc[nH]1	121

C7H11NO3 (±0.9 kJ/mol):

isomer	relative enthalpy (kJ/mol)
COCCC(=O)/C=C\C(N)=O	9
COCCC(=O)/C=C/C(N)=O	0

C5H7BrO2S (±1.7 kJ/mol):

isomer	relative enthalpy (kJ/mol)
O=C(O)[C@H]1SCC[C@@H]1Br	0
CS[C@H](O)/C=C/C(=O)Br	123

C5H5F3N2O4 (±1 kJ/mol):

isomer	relative enthalpy (kJ/mol)
NC(=O)/C=N/OC(=O)COC(F)(F)F	0
NC(=O)/C=N\OC(=O)COC(F)(F)F	12

C12H9N7O4S (±4 kJ/mol):

isomer	relative enthalpy (kJ/mol)
CS(=O)(=O)c1cc(/N=N/[C@H]2Oc3c[nH]nc3O2)cc2cnnnc12	277
O=C(O)c1nnn(Cc2cnsc2)c1C(=O)c1[nH]ncc1/C=N/O	0

C10H9F3N2O (±1.1 kJ/mol):

isomer	relative enthalpy (kJ/mol)
N[C@H]1C(=O)N[C@@H]1c1ccc(C(F)(F)F)cc1	0
N[C@H]1C(=O)N[C@H]1c1ccc(C(F)(F)F)cc1	1